Conformers, calculated (isolated molecules, atoms numbered as in the SMILES, hydrogens last, ±0.004 eV)

CSSCc1ccc(N)cc1

conformer	shape	ΔE (eV)
1	C1-S2-S3-C4 89°; S2-S3-C4-C5 -59°; S3-C4-C5-C6 -74°; C7-C8-N9-H19 -27°	0.000
2	C1-S2-S3-C4 85°; S2-S3-C4-C5 -180°; S3-C4-C5-C6 -88°; C7-C8-N9-H19 156°	0.076
3	C1-S2-S3-C4 86°; S2-S3-C4-C5 65°; S3-C4-C5-C6 -100°; C7-C8-N9-H19 155°	0.083
4	C1-S2-S3-C4 85°; S2-S3-C4-C5 64°; S3-C4-C5-C6 -102°; C7-C8-N9-H19 -26°	0.087

N#Cc1ccc([C@@H]2CC[C@H](C3CCC3)CC2)cc1

conformer	shape	ΔE (eV)
1	C5-C6-C7-C8 179°; C9-C10-C11-C12 171°; C6 on C7 axial; C11 on C10 equatorial	0.000
2	C5-C6-C7-C8 179°; C9-C10-C11-C12 -66°; C6 on C7 axial; C11 on C10 equatorial	0.064
3	C5-C6-C7-C8 -115°; C9-C10-C11-C12 171°; C6 on C7 axial; C11 on C10 equatorial	0.065
4	C5-C6-C7-C8 -7°; C9-C10-C11-C12 52°; C6 on C7 axial; C11 on C10 equatorial	0.068
5	C5-C6-C7-C8 -112°; C9-C10-C11-C12 -66°; C6 on C7 axial; C11 on C10 equatorial	0.126

NCN1CCCN(C(=O)O)C1

conformer	shape	ΔE (eV)
1	H12-N1-C2-N3 47°; N1-C2-N3-C4 -169°; C6-N7-C8-O9 11°; N7-C8-O10-H22 -178°	0.000
2	H12-N1-C2-N3 72°; N1-C2-N3-C4 167°; C6-N7-C8-O9 13°; N7-C8-O10-H22 -178°	0.044
3	H12-N1-C2-N3 -72°; N1-C2-N3-C4 -168°; C6-N7-C8-O9 167°; N7-C8-O10-H22 -177°	0.046
4	H12-N1-C2-N3 73°; N1-C2-N3-C4 -69°; C6-N7-C8-O9 9°; N7-C8-O10-H22 -178°	0.057
5	H12-N1-C2-N3 -59°; N1-C2-N3-C4 64°; C6-N7-C8-O9 168°; N7-C8-O10-H22 -177°	0.080

C1C[C@H]2CCSC[C@H]2C1

conformer	shape	ΔE (eV)
1	C2 on C3 equatorial; C9 on C8 axial	0.000
2	C2 on C3 axial; C9 on C8 equatorial	0.016
3	differs in other angles	0.085
4	differs in other angles	0.114
5	differs in other angles	0.117

C1C[C@H]2CCSC[C@@H]2C1

conformer	shape	ΔE (eV)
1	C2 on C3 equatorial; C9 on C8 equatorial	0.000
2	differs in other angles	0.256

C#CCCc1cc(C(=O)Nc2nnon2)c(Br)cc1SC

conformer	shape	ΔE (eV)
1	C2-C3-C4-C5 -63°; C3-C4-C5-C6 96°; C6-C7-C8-O9 61°; C7-C8-N10-C11 10°; C8-N10-C11-N12 -170°	0.000
2	C2-C3-C4-C5 -60°; C3-C4-C5-C6 -72°; C6-C7-C8-O9 -28°; C7-C8-N10-C11 179°; C8-N10-C11-N12 -176°	0.040
3	C2-C3-C4-C5 61°; C3-C4-C5-C6 -94°; C6-C7-C8-O9 33°; C7-C8-N10-C11 -179°; C8-N10-C11-N12 176°	0.078
4	C2-C3-C4-C5 -60°; C3-C4-C5-C6 97°; C6-C7-C8-O9 -63°; C7-C8-N10-C11 -6°; C8-N10-C11-N12 164°	0.090
5	C2-C3-C4-C5 179°; C3-C4-C5-C6 -96°; C6-C7-C8-O9 -32°; C7-C8-N10-C11 178°; C8-N10-C11-N12 -174°	0.094